**Bond lengths and angles (calculated, isolated molecules, atoms numbered as in the SMILES, hydrogens last)**

C1CS[C@H]2CCCNC[C@H]2[C@H](CNC2CCOCC2)C1

bond: length (Å)
C1-C2: 1.519
C2-S3: 1.807
S3-C4: 1.827
C4-C5: 1.536
C5-C6: 1.524
C6-C7: 1.523
C7-N8: 1.453
N8-C9: 1.451
C9-C10: 1.559
C10-C11: 1.541
C11-C12: 1.531
C12-N13: 1.455
N13-C14: 1.457
C14-C15: 1.522
C15-C16: 1.519
C16-O17: 1.416
O17-C18: 1.415
C18-C19: 1.520
C11-C20: 1.536
C20-C1: 1.527
C10-C4: 1.532
C19-C14: 1.531
C1-H21: 1.093
C1-H22: 1.094
C2-H23: 1.090
C2-H24: 1.092
C4-H25: 1.091
C5-H26: 1.091
C5-H27: 1.096
C6-H28: 1.093
C6-H29: 1.093
C7-H30: 1.092
C7-H31: 1.094
N8-H32: 1.011
C9-H33: 1.092
C9-H34: 1.092
C10-H35: 1.099
C11-H36: 1.098
C12-H37: 1.096
C12-H38: 1.096
N13-H39: 1.015
C14-H40: 1.097
C15-H41: 1.094
C15-H42: 1.091
C16-H43: 1.099
C16-H44: 1.088
C18-H45: 1.088
C18-H46: 1.099
C19-H47: 1.094
C19-H48: 1.092
C20-H49: 1.091
C20-H50: 1.095

angle: value (degrees)
C2-C1-C20: 115.9
C1-C2-S3: 115.5
C2-S3-C4: 99.2
S3-C4-C5: 110.7
S3-C4-C10: 114.5
C5-C4-C10: 114.1
C4-C5-C6: 116.4
C5-C6-C7: 114.6
C6-C7-N8: 116.3
C7-N8-C9: 115.8
N8-C9-C10: 119.8
C9-C10-C11: 109.9
C9-C10-C4: 114.6
C11-C10-C4: 113.9

C1CS[C@H]2CCCNC[C@@H]2[C@@H](CNC2CCOCC2)C1

bond: length (Å)
C1-C2: 1.519
C2-S3: 1.802
S3-C4: 1.830
C4-C5: 1.533
C5-C6: 1.530
C6-C7: 1.531
C7-N8: 1.453
N8-C9: 1.454
C9-C10: 1.549
C10-C11: 1.554
C11-C12: 1.528
C12-N13: 1.458
N13-C14: 1.459
C14-C15: 1.519
C15-C16: 1.530
C16-O17: 1.422
O17-C18: 1.416
C18-C19: 1.530
C11-C20: 1.537
C20-C1: 1.530
C10-C4: 1.535
C19-C14: 1.535
C1-H21: 1.091
C1-H22: 1.094
C2-H23: 1.090
C2-H24: 1.092
C4-H25: 1.092
C5-H26: 1.093
C5-H27: 1.090
C6-H28: 1.092
C6-H29: 1.094
C7-H30: 1.091
C7-H31: 1.095
N8-H32: 1.013
C9-H33: 1.089
C9-H34: 1.094
C10-H35: 1.092
C11-H36: 1.097
C12-H37: 1.092
C12-H38: 1.102
N13-H39: 1.015
C14-H40: 1.100
C15-H41: 1.092
C15-H42: 1.092
C16-H43: 1.089
C16-H44: 1.095
C18-H45: 1.087
C18-H46: 1.096
C19-H47: 1.093
C19-H48: 1.090
C20-H49: 1.093
C20-H50: 1.093

angle: value (degrees)
C2-C1-C20: 114.5
C1-C2-S3: 115.5
C2-S3-C4: 101.0
S3-C4-C5: 107.8
S3-C4-C10: 110.4
C5-C4-C10: 114.1
C4-C5-C6: 115.2
C5-C6-C7: 112.6
C6-C7-N8: 117.8
C7-N8-C9: 116.4
N8-C9-C10: 115.4
C9-C10-C11: 110.3
C9-C10-C4: 113.4
C11-C10-C4: 115.3

C1CS[C@H]2CCCSC[C@H]2C1

bond: length (Å)
C1-C2: 1.519
C2-S3: 1.805
S3-C4: 1.816
C4-C5: 1.539
C5-C6: 1.529
C6-C7: 1.522
C7-S8: 1.811
S8-C9: 1.807
C9-C10: 1.534
C10-C11: 1.531
C11-C1: 1.523
C10-C4: 1.534
C1-H12: 1.093
C1-H13: 1.092
C2-H14: 1.089
C2-H15: 1.092
C4-H16: 1.091
C5-H17: 1.090
C5-H18: 1.094
C6-H19: 1.094
C6-H20: 1.092
C7-H21: 1.090
C7-H22: 1.092
C9-H23: 1.090
C9-H24: 1.093
C10-H25: 1.093
C11-H26: 1.095
C11-H27: 1.093

angle: value (degrees)
C2-C1-C11: 111.5
C1-C2-S3: 111.5
C2-S3-C4: 99.4
S3-C4-C5: 113.4
S3-C4-C10: 110.7
C5-C4-C10: 114.6
C4-C5-C6: 112.9
C5-C6-C7: 115.4
C6-C7-S8: 116.3
C7-S8-C9: 99.1
S8-C9-C10: 117.0
C9-C10-C11: 107.7
C9-C10-C4: 112.5
C11-C10-C4: 113.4

C1CS[C@H]2CCCSC[C@@H]2C1

bond: length (Å)
C1-C2: 1.520
C2-S3: 1.806
S3-C4: 1.816
C4-C5: 1.534
C5-C6: 1.529
C6-C7: 1.521
C7-S8: 1.810
S8-C9: 1.810
C9-C10: 1.532
C10-C11: 1.528
C11-C1: 1.525
C10-C4: 1.531
C1-H12: 1.092
C1-H13: 1.092
C2-H14: 1.089
C2-H15: 1.092
C4-H16: 1.093
C5-H17: 1.093
C5-H18: 1.091
C6-H19: 1.093
C6-H20: 1.092
C7-H21: 1.090
C7-H22: 1.092
C9-H23: 1.090
C9-H24: 1.090
C10-H25: 1.096
C11-H26: 1.095
C11-H27: 1.092

angle: value (degrees)
C2-C1-C11: 112.6
C1-C2-S3: 112.3
C2-S3-C4: 97.8
S3-C4-C5: 108.2
S3-C4-C10: 110.5
C5-C4-C10: 115.1
C4-C5-C6: 113.2
C5-C6-C7: 115.8
C6-C7-S8: 116.3
C7-S8-C9: 98.7
S8-C9-C10: 116.3
C9-C10-C11: 110.8
C9-C10-C4: 112.9
C11-C10-C4: 110.5

C1CS[C@H]2CCNCC[C@H]2C1

bond: length (Å)
C1-C2: 1.521
C2-S3: 1.809
S3-C4: 1.821
C4-C5: 1.528
C5-C6: 1.526
C6-N7: 1.459
N7-C8: 1.460
C8-C9: 1.526
C9-C10: 1.534
C10-C11: 1.528
C11-C1: 1.525
C10-C4: 1.536
C1-H12: 1.093
C1-H13: 1.093
C2-H14: 1.089
C2-H15: 1.091
C4-H16: 1.094
C5-H17: 1.092
C5-H18: 1.091
C6-H19: 1.090
C6-H20: 1.099
N7-H21: 1.009
C8-H22: 1.092
C8-H23: 1.098
C9-H24: 1.093
C9-H25: 1.092
C10-H26: 1.095
C11-H27: 1.093
C11-H28: 1.092

angle: value (degrees)
C2-C1-C11: 112.3
C1-C2-S3: 112.6
C2-S3-C4: 99.0
S3-C4-C5: 110.4
S3-C4-C10: 110.2
C5-C4-C10: 117.1
C4-C5-C6: 115.6
C5-C6-N7: 111.2
C6-N7-C8: 116.4
N7-C8-C9: 113.9
C8-C9-C10: 117.4
C9-C10-C11: 112.9
C9-C10-C4: 111.6
C11-C10-C4: 113.5

C1CS[C@H]2CCNCC[C@@H]2C1

bond: length (Å)
C1-C2: 1.520
C2-S3: 1.806
S3-C4: 1.817
C4-C5: 1.529
C5-C6: 1.524
C6-N7: 1.454
N7-C8: 1.461
C8-C9: 1.527
C9-C10: 1.541
C10-C11: 1.531
C11-C1: 1.525
C10-C4: 1.531
C1-H12: 1.092
C1-H13: 1.093
C2-H14: 1.092
C2-H15: 1.089
C4-H16: 1.096
C5-H17: 1.092
C5-H18: 1.092
C6-H19: 1.090
C6-H20: 1.102
N7-H21: 1.010
C8-H22: 1.101
C8-H23: 1.090
C9-H24: 1.090
C9-H25: 1.093
C10-H26: 1.094
C11-H27: 1.097
C11-H28: 1.092

angle: value (degrees)
C2-C1-C11: 112.8
C1-C2-S3: 112.4
C2-S3-C4: 97.7
S3-C4-C5: 108.4
S3-C4-C10: 110.7
C5-C4-C10: 114.9
C4-C5-C6: 112.7
C5-C6-N7: 113.2
C6-N7-C8: 115.3
N7-C8-C9: 111.4
C8-C9-C10: 117.2
C9-C10-C11: 111.1
C9-C10-C4: 113.5
C11-C10-C4: 110.0